Bond dissociation enthalpies, computed (gas phase, 298.15 K, ±3 kJ/mol)

**CC(=O)Oc1cc([N+](=O)[O-])cc(C(C)(C)C)c1**

| bond | radicals formed | bond dissociation enthalpy (kJ/mol) |
| --- | --- | --- |
| C-H | CC(=O)Oc1[c]c([N+](=O)[O-])cc(C(C)(C)C)c1 + hydrogen atom, [H] | 489 |
| C-H | CC(=O)Oc1cc([N+](=O)[O-])[c]c(C(C)(C)C)c1 + hydrogen atom, [H] | 480 |
| C-H | CC(=O)Oc1[c]c(C(C)(C)C)cc([N+](=O)[O-])c1 + hydrogen atom, [H] | 471 |
| C-H | [CH2]C(C)(C)c1cc(OC(C)=O)cc([N+](=O)[O-])c1 + hydrogen atom, [H] | 429 |
| C-C | CC(=O)Oc1c[c]cc([N+](=O)[O-])c1 + tert-butyl radical, C[C](C)C | 422 |
| C-O | CC([O])=O + CC(C)(C)c1c[c]cc([N+](=O)[O-])c1 | 419 |
| C-H | [CH2]C(=O)Oc1cc([N+](=O)[O-])cc(C(C)(C)C)c1 + hydrogen atom, [H] | 414 |
| C-C | methyl radical, [CH3] + CC(C)(C)c1cc(O[C]=O)cc([N+](=O)[O-])c1 | 394 |
| C-O | acetyl radical, C[C]=O + CC(C)(C)c1cc([O])cc([N+](=O)[O-])c1 | 326 |
| C-C | C[C](C)c1cc(OC(C)=O)cc([N+](=O)[O-])c1 + methyl radical, [CH3] | 319 |
| C-N | CC(=O)Oc1c[c]cc(C(C)(C)C)c1 + O=[N+][O-] | 308 |

**CC(=O)Oc1cc([N+](=O)[O-])cc(C(F)(F)F)c1**

| bond | radicals formed | bond dissociation enthalpy (kJ/mol) |
| --- | --- | --- |
| C-F | CC(=O)Oc1cc([C](F)F)cc([N+](=O)[O-])c1 + fluorine atom, [F] | 494 |
| C-H | CC(=O)Oc1cc([N+](=O)[O-])[c]c(C(F)(F)F)c1 + hydrogen atom, [H] | 492 |
| C-H | CC(=O)Oc1[c]c(C(F)(F)F)cc([N+](=O)[O-])c1 + hydrogen atom, [H] | 489 |
| C-H | CC(=O)Oc1[c]c([N+](=O)[O-])cc(C(F)(F)F)c1 + hydrogen atom, [H] | 486 |
| C-C | CC(=O)Oc1c[c]cc([N+](=O)[O-])c1 + F[C](F)F | 456 |
| C-O | CC([O])=O + O=[N+]([O-])c1c[c]cc(C(F)(F)F)c1 | 418 |
| C-H | [CH2]C(=O)Oc1cc([N+](=O)[O-])cc(C(F)(F)F)c1 + hydrogen atom, [H] | 411 |
| C-C | methyl radical, [CH3] + O=[C]Oc1cc([N+](=O)[O-])cc(C(F)(F)F)c1 | 397 |
| C-O | acetyl radical, C[C]=O + [O]c1cc([N+](=O)[O-])cc(C(F)(F)F)c1 | 331 |
| C-N | CC(=O)Oc1c[c]cc(C(F)(F)F)c1 + O=[N+][O-] | 300 |

**CC(=O)c1cc(C#N)cc(C2CC2)c1**

| bond | radicals formed | bond dissociation enthalpy (kJ/mol) |
| --- | --- | --- |
| C-C | CC(=O)c1c[c]cc(C2CC2)c1 + [C]#N | 558 |
| C-C | CC(=O)c1c[c]cc(C#N)c1 + [CH]1CC1 | 478 |
| C-H | CC(=O)c1cc(C#N)[c]c(C2CC2)c1 + hydrogen atom, [H] | 478 |
| C-H | CC(=O)c1[c]c(C#N)cc(C2CC2)c1 + hydrogen atom, [H] | 477 |
| C-H | CC(=O)c1[c]c(C2CC2)cc(C#N)c1 + hydrogen atom, [H] | 473 |
| C-H | CC(=O)c1cc(C#N)cc(C2[CH]C2)c1 + hydrogen atom, [H] | 454 |
| C-H | CC(=O)c1cc(C#N)cc([C]2CC2)c1 + hydrogen atom, [H] | 412 |
| C-C | acetyl radical, C[C]=O + N#Cc1c[c]cc(C2CC2)c1 | 410 |
| C-H | [CH2]C(=O)c1cc(C#N)cc(C2CC2)c1 + hydrogen atom, [H] | 404 |
| C-C | methyl radical, [CH3] + N#Cc1cc([C]=O)cc(C2CC2)c1 | 360 |

**CC(=O)c1cc(C#N)cc([N+](=O)[O-])c1**

| bond | radicals formed | bond dissociation enthalpy (kJ/mol) |
| --- | --- | --- |
| C-C | CC(=O)c1c[c]cc([N+](=O)[O-])c1 + [C]#N | 547 |
| C-H | CC(=O)c1cc(C#N)[c]c([N+](=O)[O-])c1 + hydrogen atom, [H] | 493 |
| C-H | CC(=O)c1[c]c([N+](=O)[O-])cc(C#N)c1 + hydrogen atom, [H] | 482 |
| C-H | CC(=O)c1[c]c(C#N)cc([N+](=O)[O-])c1 + hydrogen atom, [H] | 480 |
| C-C | acetyl radical, C[C]=O + N#Cc1c[c]cc([N+](=O)[O-])c1 | 409 |
| C-H | [CH2]C(=O)c1cc(C#N)cc([N+](=O)[O-])c1 + hydrogen atom, [H] | 404 |
| C-C | methyl radical, [CH3] + N#Cc1cc([C]=O)cc([N+](=O)[O-])c1 | 365 |
| C-N | CC(=O)c1c[c]cc(C#N)c1 + O=[N+][O-] | 296 |

**CC(=O)c1cc(C(=O)O)cc(C2CC2)c1**

| bond | radicals formed | bond dissociation enthalpy (kJ/mol) |
| --- | --- | --- |
| C-H | CC(=O)c1cc(C(=O)O)[c]c(C2CC2)c1 + hydrogen atom, [H] | 477 |
| C-C | CC(=O)c1c[c]cc(C(=O)O)c1 + [CH]1CC1 | 475 |
| C-H | CC(=O)c1[c]c(C(=O)O)cc(C2CC2)c1 + hydrogen atom, [H] | 474 |
| C-H | CC(=O)c1[c]c(C2CC2)cc(C(=O)O)c1 + hydrogen atom, [H] | 469 |
| C-O | CC(=O)c1cc([C]=O)cc(C2CC2)c1 + hydroxyl radical, [OH] | 459 |
| O-H | CC(=O)c1cc(C([O])=O)cc(C2CC2)c1 + hydrogen atom, [H] | 458 |
| C-H | CC(=O)c1cc(C(=O)O)cc(C2[CH]C2)c1 + hydrogen atom, [H] | 454 |
| C-C | CC(=O)c1c[c]cc(C2CC2)c1 + O=[C]O | 447 |
| C-H | CC(=O)c1cc([C]2CC2)cc(C(=O)O)c1 + hydrogen atom, [H] | 412 |
| C-C | acetyl radical, C[C]=O + O=C(O)c1c[c]cc(C2CC2)c1 | 410 |
| C-H | [CH2]C(=O)c1cc(C(=O)O)cc(C2CC2)c1 + hydrogen atom, [H] | 404 |
| C-C | methyl radical, [CH3] + O=[C]c1cc(C(=O)O)cc(C2CC2)c1 | 358 |

**CC(=O)c1cc(C(C)=O)cc(C2CC2)c1**

| bond | radicals formed | bond dissociation enthalpy (kJ/mol) |
| --- | --- | --- |
| C-C | CC(=O)c1c[c]cc(C(C)=O)c1 + [CH]1CC1 | 475 |
| C-H | CC(=O)c1[c]c(C(C)=O)cc(C2CC2)c1 + hydrogen atom, [H] | 467 |
| C-H | CC(=O)c1[c]c(C2CC2)cc(C(C)=O)c1 + hydrogen atom, [H] | 467 |
| C-H | CC(=O)c1cc(C(C)=O)cc(C2[CH]C2)c1 + hydrogen atom, [H] | 453 |
| C-H | CC(=O)c1cc([C]2CC2)cc(C(C)=O)c1 + hydrogen atom, [H] | 411 |
| C-C | acetyl radical, C[C]=O + CC(=O)c1c[c]cc(C2CC2)c1 | 410 |
| C-H | [CH2]C(=O)c1cc(C(C)=O)cc(C2CC2)c1 + hydrogen atom, [H] | 404 |
| C-C | methyl radical, [CH3] + CC(=O)c1cc([C]=O)cc(C2CC2)c1 | 357 |

**CC(=O)c1cc(C(C)C)cc(C(C)(C)C)c1**

| bond | radicals formed | bond dissociation enthalpy (kJ/mol) |
| --- | --- | --- |
| C-H | CC(=O)c1[c]c(C(C)C)cc(C(C)(C)C)c1 + hydrogen atom, [H] | 466 |
| C-H | CC(=O)c1[c]c(C(C)(C)C)cc(C(C)C)c1 + hydrogen atom, [H] | 463 |
| C-H | CC(=O)c1cc(C(C)C)[c]c(C(C)(C)C)c1 + hydrogen atom, [H] | 463 |
| C-H | [CH2]C(C)(C)c1cc(C(C)=O)cc(C(C)C)c1 + hydrogen atom, [H] | 427 |
| C-H | [CH2]C(C)c1cc(C(C)=O)cc(C(C)(C)C)c1 + hydrogen atom, [H] | 424 |
| C-C | CC(=O)c1c[c]cc(C(C)(C)C)c1 + isopropyl radical, C[CH]C | 422 |
| C-C | CC(=O)c1c[c]cc(C(C)C)c1 + tert-butyl radical, C[C](C)C | 413 |
| C-C | acetyl radical, C[C]=O + CC(C)c1c[c]cc(C(C)(C)C)c1 | 410 |
| C-H | [CH2]C(=O)c1cc(C(C)C)cc(C(C)(C)C)c1 + hydrogen atom, [H] | 404 |
| C-H | C[C](C)c1cc(C(C)=O)cc(C(C)(C)C)c1 + hydrogen atom, [H] | 364 |
| C-C | methyl radical, [CH3] + CC(C)c1cc([C]=O)cc(C(C)(C)C)c1 | 354 |
| C-C | C[CH]c1cc(C(C)=O)cc(C(C)(C)C)c1 + methyl radical, [CH3] | 321 |
| C-C | C[C](C)c1cc(C(C)=O)cc(C(C)C)c1 + methyl radical, [CH3] | 318 |

**CC(=O)c1cc(C=O)cc(CN)c1**

| bond | radicals formed | bond dissociation enthalpy (kJ/mol) |
| --- | --- | --- |
| C-H | CC(=O)c1cc(C=O)[c]c(CN)c1 + hydrogen atom, [H] | 477 |
| C-H | CC(=O)c1[c]c(C=O)cc(CN)c1 + hydrogen atom, [H] | 477 |
| C-H | CC(=O)c1[c]c(CN)cc(C=O)c1 + hydrogen atom, [H] | 472 |
| N-H | CC(=O)c1cc(C=O)cc(C[NH])c1 + hydrogen atom, [H] | 419 |
| C-C | CC(=O)c1c[c]cc(CN)c1 + formyl radical, [CH]=O | 415 |
| C-C | acetyl radical, C[C]=O + NCc1c[c]cc(C=O)c1 | 411 |
| C-H | [CH2]C(=O)c1cc(C=O)cc(CN)c1 + hydrogen atom, [H] | 404 |
| C-C | CC(=O)c1c[c]cc(C=O)c1 + [CH2]N | 404 |
| C-H | CC(=O)c1cc([C]=O)cc(CN)c1 + hydrogen atom, [H] | 382 |
| C-C | methyl radical, [CH3] + NCc1cc([C]=O)cc(C=O)c1 | 359 |
| C-H | CC(=O)c1cc([CH]N)cc(C=O)c1 + hydrogen atom, [H] | 336 |
| C-N | [CH2]c1cc(C=O)cc(C(C)=O)c1 + amino radical, [NH2] | 310 |